Geometry and vibrations of C#CCC[C@@H](CN)CC#N, C8H12N2, computed (isolated molecules, Å, at the energy minimum)

22
C#CCC[C@@H](CN)CC#N
C -0.397 -3.143 1.728
C 0.398 -2.257 1.539
C 1.331 -1.157 1.297
C 0.616 0.165 0.998
C -0.338 0.120 -0.192
C -1.149 1.411 -0.284
N -0.278 2.569 -0.492
C 0.431 -0.130 -1.496
C -0.472 -0.264 -2.638
N -1.216 -0.359 -3.518
H -1.087 -3.931 1.898
H 1.966 -1.031 2.174
H 1.995 -1.429 0.476
H 1.374 0.933 0.827
H 0.048 0.458 1.884
H -1.041 -0.702 -0.040
H -1.770 1.495 0.614
H -1.825 1.342 -1.137
H 0.085 2.911 0.387
H -0.796 3.330 -0.907
H 1.100 0.709 -1.685
H 1.025 -1.041 -1.433

Frequencies (harmonic, cm-1): 24, 47, 93, 131, 146, 194, 226, 233, 290, 335, 352, 369, 387, 529, 546, 612, 650, 656, 782, 825, 844, 889, 905, 950, 983, 1009, 1029, 1093, 1093, 1146, 1197, 1206, 1251, 1263, 1323, 1339, 1348, 1368, 1404, 1410, 1428, 1471, 1490, 1496, 1512, 1665, 2175, 2294, 3003, 3031, 3049, 3053, 3068, 3080, 3089, 3092, 3119, 3462, 3520, 3605
Zero-point energy: 117.5 kcal/mol
Entropy at 298.15 K (vibrations below 60 cm^-1 counted as 60): 439.7 J/(mol K)
Rotational constants (GHz): 1.664, 0.841, 0.650